Geometry of O=C(Nc1ccccc1)[C@@]1(NO)CCCSC1, C12H16N2O2S, computed (gas phase, Å, at the energy minimum)

Rotational constants (GHz): 0.726, 0.269, 0.219

33
O=C(Nc1ccccc1)[C@@]1(NO)CCCSC1 C12H16N2O2S
O 1.4024 -1.3237 1.1576
C 0.7167 -0.7145 0.3450
N 0.1179 0.4763 0.5802
C 0.1335 1.2600 1.7500
C -0.5842 2.4578 1.7054
C -0.6258 3.2905 2.8125
C 0.0489 2.9385 3.9775
C 0.7614 1.7473 4.0160
C 0.8129 0.8994 2.9133
C 0.4741 -1.2961 -1.0614
N 1.3061 -2.4767 -1.2700
O 2.6849 -2.1254 -1.1745
C -0.9831 -1.7820 -1.1883
C -1.4410 -1.8026 -2.6400
C -1.7328 -0.3990 -3.1669
S -0.5125 0.8308 -2.5970
C 0.8396 -0.2872 -2.1684
H -0.4002 0.8612 -0.2017
H -1.1066 2.7320 0.7975
H -1.1849 4.2139 2.7633
H 0.0186 3.5857 4.8419
H 1.2899 1.4646 4.9155
H 1.3658 -0.0233 2.9478
H 1.1365 -3.1130 -0.4949
H 2.8016 -1.8664 -0.2479
H -1.6451 -1.1424 -0.6019
H -1.0429 -2.7810 -0.7528
H -2.3483 -2.3990 -2.7397
H -0.6757 -2.2865 -3.2463
H -1.7574 -0.3895 -4.2546
H -2.6971 -0.0484 -2.8008
H 1.6732 0.3440 -1.8690
H 1.1537 -0.8453 -3.0474